Distorted molecules, calculated positions (bohr) and forces (hartree/bohr, ±0.00018). Atoms in the order of the SMILES, hydrogens last

CN(C)CSSCC#N

Energy above the relaxed shape: 0.0989 hartree

{"atoms": ["C", "N", "C", "C", "S", "S", "C", "C", "N", "H", "H", "H", "H", "H", "H", "H", "H", "H", "H"],
 "positions": [[-4.185, -2.198, -1.62], [-2.829, -1.036, 0.607], [-1.584, -3.143, 1.653], [-1.5, 1.002, -0.461], [1.109, 0.846, -2.463], [4.169, -0.242, -0.316], [5.655, 3.087, 0.027], [4.116, 4.526, 1.313], [2.684, 5.919, 2.493], [-5.516, -3.661, -0.877], [-3.047, -3.064, -3.274], [-5.423, -0.7, -2.635], [0.008, -3.981, 0.482], [-2.924, -4.671, 2.504], [-0.535, -2.262, 3.236], [-0.464, 1.785, 1.569], [-2.832, 2.444, -1.058], [5.748, 4.0, -1.972], [7.553, 2.591, 0.967]],
 "forces": [[-0.0441, 0.0097, -0.0255], [-0.0607, -0.0475, -0.091], [0.0458, -0.0141, 0.0515], [0.0429, 0.0463, 0.1303], [0.0221, -0.0172, -0.0333], [-0.0023, 0.027, -0.0066], [0.0882, -0.0888, -0.0869], [-0.1501, 0.1498, 0.1417], [0.0728, -0.0717, -0.0617], [0.0122, 0.0105, -0.0086], [-0.0044, 0.0117, 0.0339], [0.0187, -0.0211, 0.0202], [-0.0238, 0.0016, 0.0039], [0.0227, 0.0311, -0.0232], [-0.0005, -0.014, 0.0042], [-0.0267, -0.0048, -0.0551], [0.0029, -0.0001, -0.0061], [0.0113, -0.0245, 0.0303], [-0.0267, 0.0162, -0.0181]]}

CC#C[C@H]1CC[C@@H](C(C)(C)C)C1=O

Energy above the relaxed shape: 0.1682 hartree

{"atoms": ["C", "C", "C", "C", "C", "C", "C", "C", "C", "C", "C", "C", "O", "H", "H", "H", "H", "H", "H", "H", "H", "H", "H", "H", "H", "H", "H", "H", "H", "H", "H"],
 "positions": [[-6.618, 0.71, 4.469], [-4.501, 1.868, 3.436], [-2.638, 2.997, 2.517], [-0.353, 4.158, 1.251], [2.235, 3.092, 2.976], [2.549, 0.296, 1.991], [2.254, 0.375, -1.004], [1.237, -2.002, -2.384], [-1.524, -2.6, -1.705], [3.27, -3.797, -1.635], [1.299, -1.575, -5.184], [0.376, 2.897, -1.052], [-0.574, 3.82, -2.985], [-6.988, -1.047, 3.468], [-8.048, 2.073, 4.364], [-6.393, 0.557, 6.296], [-0.157, 6.114, 1.333], [1.853, 3.201, 4.769], [3.848, 4.166, 2.365], [1.347, -0.881, 2.861], [4.701, -0.432, 2.266], [4.077, 1.297, -1.775], [-2.025, -4.413, -2.799], [-2.602, -1.045, -2.166], [-1.647, -2.886, 0.281], [5.017, -3.521, -2.04], [2.577, -5.545, -2.796], [2.917, -4.187, 0.124], [0.762, -3.146, -6.332], [0.279, 0.292, -5.71], [3.454, -0.84, -5.783]],
 "forces": [[-0.0232, -0.0107, -0.0663], [0.1129, 0.0604, -0.0548], [-0.0335, -0.018, 0.008], [0.0404, -0.0706, 0.104], [-0.0185, -0.0274, -0.1263], [0.1053, 0.0409, -0.0448], [-0.0325, 0.0852, 0.0323], [0.0211, 0.0533, -0.0056], [0.0462, -0.0589, -0.008], [-0.1396, -0.0802, -0.0879], [0.0552, 0.0868, -0.029], [-0.0252, -0.0099, -0.0906], [0.0243, -0.0225, 0.0088], [-0.0091, 0.0002, 0.0062], [-0.0352, 0.0116, -0.012], [0.0136, -0.0254, 0.0983], [-0.0103, 0.0319, -0.0096], [-0.0163, 0.0078, 0.1018], [0.0052, 0.0088, 0.0013], [-0.0453, -0.0453, 0.0304], [-0.0517, 0.0157, 0.0056], [-0.0257, -0.0254, 0.0044], [-0.0002, 0.0297, 0.0191], [-0.0285, 0.029, -0.0161], [-0.0071, -0.0087, 0.0181], [0.1105, 0.0324, -0.0289], [0.0232, 0.015, 0.0228], [-0.0059, -0.0296, 0.1045], [-0.0042, -0.0097, -0.0057], [0.0048, -0.0377, 0.0071], [-0.0504, -0.0288, 0.013]]}

COC(=O)CC(=O)C(=O)Cc1ccc(C)cc1

Energy above the relaxed shape: 0.1292 hartree

{"atoms": ["C", "O", "C", "O", "C", "C", "O", "C", "O", "C", "C", "C", "C", "C", "C", "C", "C", "H", "H", "H", "H", "H", "H", "H", "H", "H", "H", "H", "H", "H", "H"],
 "positions": [[-0.009, 1.704, 4.17], [-1.761, 2.062, 2.132], [-4.026, 2.976, 2.797], [-4.632, 3.493, 4.92], [-5.706, 3.275, 0.501], [-4.524, 2.25, -1.501], [-5.785, -0.339, -2.223], [-2.614, 2.683, -3.258], [-2.229, 4.933, -3.292], [-1.097, 0.771, -4.732], [0.671, -0.618, -2.973], [-0.058, -2.861, -1.802], [1.563, -4.083, -0.137], [3.951, -3.108, 0.405], [5.677, -4.418, 2.242], [4.671, -0.865, -0.775], [3.049, 0.373, -2.432], [0.331, 3.488, 5.126], [1.697, 0.993, 3.288], [-0.764, 0.344, 5.51], [-7.62, 2.758, 1.023], [-5.637, 5.26, -0.046], [-2.389, -0.558, -5.625], [-0.044, 1.797, -6.167], [-1.906, -3.644, -2.192], [0.968, -5.833, 0.744], [7.627, -3.833, 1.974], [5.149, -3.978, 4.186], [5.575, -6.46, 2.023], [6.521, -0.08, -0.402], [3.642, 2.117, -3.323]],
 "forces": [[0.0003, -0.0002, 0.0003], [-0.0022, 0.0013, 0.0016], [0.0051, 0.0056, 0.0154], [-0.0012, -0.0014, -0.002], [-0.0123, 0.0721, 0.0666], [-0.0899, -0.2658, -0.0951], [0.0574, 0.1178, 0.0293], [0.0315, 0.0216, -0.001], [0.0245, 0.0433, -0.0247], [-0.0093, -0.0055, 0.0025], [0.0012, 0.0007, 0.0012], [-0.0004, -0.0006, -0.0001], [-0.0006, -0.0004, -0.0001], [0.0007, 0.0003, 0.0001], [-0.0011, 0.0, -0.0001], [-0.0002, -0.0001, 0.0], [-0.0008, -0.0002, -0.0005], [0.0001, 0.0003, 0.0], [0.0, 0.0, -0.0001], [-0.0003, -0.0001, 0.0], [0.0027, -0.0076, -0.0108], [-0.0063, 0.015, 0.016], [0.0007, 0.0005, 0.0003], [-0.0009, 0.0022, 0.0011], [-0.0003, 0.0006, 0.0001], [0.0001, 0.0004, -0.0002], [0.0007, 0.0002, -0.0001], [0.0, 0.0, 0.0001], [0.0001, -0.0002, 0.0], [0.0004, 0.0002, 0.0001], [0.0001, 0.0, 0.0]]}

C[Si](C)(C)COCOC(F)(F)F

Energy above the relaxed shape: 0.0059 hartree

{"atoms": ["C", "Si", "C", "C", "C", "O", "C", "O", "C", "F", "F", "F", "H", "H", "H", "H", "H", "H", "H", "H", "H", "H", "H", "H", "H"],
 "positions": [[-5.105, 1.295, 2.137], [-1.669, 1.691, 1.437], [0.311, 0.434, 4.059], [-0.896, 5.066, 0.794], [-0.988, -0.218, -1.501], [1.637, 0.069, -2.126], [2.399, -1.401, -4.125], [2.379, -4.063, -3.572], [3.967, -4.869, -1.766], [6.262, -3.833, -1.946], [3.121, -4.389, 0.562], [4.205, -7.349, -1.989], [-5.584, -0.686, 2.445], [-6.275, 2.001, 0.593], [-5.627, 2.334, 3.841], [2.309, 0.535, 3.567], [-0.139, -1.54, 4.452], [0.02, 1.51, 5.793], [1.272, 5.275, 0.168], [-2.07, 5.829, -0.719], [-1.19, 6.229, 2.47], [-1.418, -2.215, -1.175], [-2.144, 0.41, -3.104], [4.306, -0.827, -4.621], [1.117, -1.267, -5.731]],
 "forces": [[-0.0004, 0.0008, 0.0005], [0.0016, -0.0005, -0.0005], [0.0, -0.0005, 0.0002], [0.0443, 0.0039, -0.0131], [-0.0006, -0.0002, -0.0004], [0.0004, -0.0003, -0.0002], [0.0003, 0.0005, 0.0004], [0.0, 0.0, 0.0], [-0.0003, 0.0002, 0.0001], [-0.0001, 0.0, 0.0], [0.0001, 0.0, -0.0002], [0.0001, -0.0003, 0.0], [0.0001, 0.0, -0.0001], [0.0, -0.0001, 0.0001], [0.0001, -0.0002, -0.0004], [-0.0001, 0.0, 0.0], [0.0001, 0.0003, -0.0001], [0.0, 0.0001, 0.0001], [-0.0492, -0.0046, 0.0142], [0.0018, 0.0003, -0.0006], [0.0017, 0.0005, -0.0002], [0.0001, 0.0002, 0.0001], [0.0002, -0.0001, 0.0002], [-0.0003, -0.0001, 0.0001], [0.0, 0.0, -0.0002]]}

CC(=O)CC(=O)O/N=C\CC#N

Energy above the relaxed shape: 0.2821 hartree

{"atoms": ["C", "C", "O", "C", "C", "O", "O", "N", "C", "C", "C", "N", "H", "H", "H", "H", "H", "H", "H", "H"],
 "positions": [[0.754, 2.13, -5.348], [0.251, -0.288, -3.948], [1.722, -1.888, -3.411], [-2.412, -0.25, -3.122], [-2.649, -2.281, -0.888], [-4.084, -4.069, -0.834], [-1.691, -1.85, 1.316], [-0.551, 0.482, 1.076], [1.33, 1.1, 3.56], [0.93, -0.777, 5.855], [2.688, 0.125, 7.161], [4.156, 0.594, 9.222], [-0.773, 2.303, -6.76], [0.892, 3.774, -4.243], [2.682, 1.746, -6.311], [-3.68, -1.052, -4.51], [-3.31, 1.35, -2.541], [2.055, 2.946, 3.516], [1.886, -2.506, 4.808], [-0.975, -1.517, 5.712]],
 "forces": [[0.0483, -0.0444, -0.0548], [-0.021, 0.066, 0.001], [0.0198, -0.0266, 0.0011], [-0.0096, -0.111, 0.031], [-0.0841, -0.0309, -0.0525], [0.0092, 0.0042, -0.03], [0.0565, 0.0456, 0.0526], [0.1018, 0.0528, 0.1122], [-0.1308, -0.0743, -0.1032], [-0.0768, -0.0769, -0.2208], [0.247, 0.0919, 0.3547], [-0.1157, -0.0312, -0.1789], [0.0101, 0.0052, 0.0036], [-0.0023, 0.0171, 0.0199], [-0.0319, 0.0161, 0.009], [0.0017, -0.0058, -0.011], [-0.0087, 0.0535, 0.0155], [0.0091, 0.0198, 0.0013], [-0.0127, 0.0167, 0.0174], [-0.0099, 0.0122, 0.0319]]}

O=C(CCO)OC(=O)CC1CCC1

Energy above the relaxed shape: 0.0223 hartree

{"atoms": ["O", "C", "C", "C", "O", "O", "C", "O", "C", "C", "C", "C", "C", "H", "H", "H", "H", "H", "H", "H", "H", "H", "H", "H", "H", "H", "H"],
 "positions": [[-0.176, 3.723, 4.196], [-1.686, 3.527, 2.521], [-4.183, 4.862, 2.374], [-4.499, 6.748, 4.514], [-4.536, 5.563, 6.903], [-1.271, 2.087, 0.399], [0.318, -0.012, 0.562], [0.496, -1.252, 2.431], [1.587, -0.479, -1.928], [2.941, -2.989, -2.002], [4.098, -3.861, -4.535], [3.2, -6.725, -4.038], [1.36, -5.443, -1.983], [-4.327, 5.776, 0.532], [-5.659, 3.423, 2.456], [-3.002, 8.168, 4.415], [-6.304, 7.709, 4.311], [-2.882, 4.851, 7.152], [0.15, -0.358, -3.406], [2.883, 1.098, -2.254], [4.354, -3.068, -0.508], [6.092, -3.487, -4.868], [3.002, -3.138, -6.124], [4.787, -7.579, -2.865], [2.571, -7.774, -5.368], [-0.464, -5.139, -2.895], [1.068, -6.373, -0.178]],
 "forces": [[-0.0008, -0.0002, -0.0009], [0.0006, 0.0007, 0.0012], [0.0001, -0.0003, 0.0002], [0.0002, -0.0002, 0.0], [0.0003, -0.0001, -0.0001], [0.0002, -0.0002, -0.0005], [0.0, -0.0008, 0.0011], [0.0, 0.0004, -0.0006], [-0.0006, -0.0007, -0.0015], [0.0036, -0.0154, -0.0059], [-0.0105, -0.0159, -0.0104], [0.0727, 0.1094, 0.1462], [-0.0009, -0.0102, -0.0193], [0.0, 0.0, 0.0], [0.0, 0.0, 0.0], [0.0, 0.0001, 0.0], [-0.0002, 0.0002, 0.0], [-0.0003, 0.0001, 0.0001], [0.0003, 0.0, 0.0003], [-0.0001, -0.0004, 0.0], [0.0002, 0.0001, 0.0005], [-0.0002, -0.002, -0.0001], [0.0009, 0.0041, -0.0002], [-0.0205, 0.0007, -0.0215], [-0.0435, -0.0698, -0.0903], [-0.0024, 0.0024, 0.0027], [0.0008, -0.0018, -0.0006]]}

COC(=O)[C@@H]1C=C[C@@H](C(=O)O)C=C1

Energy above the relaxed shape: 0.0144 hartree

{"atoms": ["C", "O", "C", "O", "C", "C", "C", "C", "C", "O", "O", "C", "C", "H", "H", "H", "H", "H", "H", "H", "H", "H", "H"],
 "positions": [[5.125, 3.757, 4.756], [3.523, 3.499, 2.515], [3.202, 1.026, 1.908], [4.188, -0.726, 2.977], [1.509, 0.901, -0.45], [-1.12, 1.8, 0.203], [-3.229, 0.555, -0.179], [-3.242, -2.049, -1.26], [-4.957, -2.246, -3.549], [-6.065, -0.543, -4.436], [-5.037, -4.64, -4.431], [-0.594, -3.157, -1.822], [1.497, -1.695, -1.448], [7.005, 2.991, 4.488], [4.241, 2.814, 6.431], [5.212, 5.774, 5.044], [2.295, 2.139, -1.744], [-1.193, 3.757, 1.039], [-5.068, 1.33, 0.217], [-4.165, -3.363, 0.1], [-6.14, -4.51, -5.93], [-0.455, -4.999, -2.601], [3.3, -2.629, -1.909]],
 "forces": [[-0.0182, 0.0011, 0.0087], [0.0164, -0.0198, 0.0219], [0.0001, 0.0083, -0.0128], [-0.0066, 0.0096, -0.0026], [-0.0218, -0.0292, 0.0405], [0.0175, 0.0469, 0.0163], [-0.0081, -0.0205, -0.0099], [0.0067, -0.0301, 0.0036], [0.0344, -0.0265, 0.0259], [-0.0282, 0.033, -0.0239], [-0.0158, 0.0046, -0.0202], [0.0034, 0.056, 0.0138], [-0.0127, -0.0494, -0.0182], [-0.0007, -0.0027, -0.0055], [0.0064, 0.0079, -0.0176], [0.0012, 0.0031, 0.0026], [0.0172, 0.0281, -0.0277], [0.0001, -0.0236, -0.0103], [-0.0002, 0.0049, 0.003], [0.0052, 0.0061, -0.003], [0.0106, -0.0061, 0.0142], [-0.0002, -0.0124, -0.0033], [-0.0068, 0.0106, 0.0045]]}